Bond strengths, computed (isolated molecules, 298.15 K, from a machine-learned potential, ±0.5 kcal/mol)

CN(C)CNC(=O)OCC(C)(C)C:

bond,radicals formed,bond dissociation enthalpy (kcal/mol)
C-N,C[N]C + [CH2]NC(=O)OCC(C)(C)C,76.0
C-N,methyl radical ([CH3]) + C[N]CNC(=O)OCC(C)(C)C,79.5
C-C,[CH2]OC(=O)NCN(C)C + tert-butyl radical (C[C](C)C),86.8
C-C,C[C](C)COC(=O)NCN(C)C + methyl radical ([CH3]),88.1
C-O,CN(C)CNC([O])=O + [CH2]C(C)(C)C,89.9
C-N,[CH2]N(C)C + CC(C)(C)COC([NH])=O,90.1
C-H,[CH2]N(C)CNC(=O)OCC(C)(C)C + hydrogen atom ([H]),92.8
C-H,CN(C)[CH]NC(=O)OCC(C)(C)C + hydrogen atom ([H]),93.7
C-O,CN(C)CN[C]=O + CC(C)(C)C[O],97.9
C-H,CN(C)CNC(=O)O[CH]C(C)(C)C + hydrogen atom ([H]),98.5
C-N,CN(C)C[NH] + CC(C)(C)CO[C]=O,101.5
C-H,[CH2]C(C)(C)COC(=O)NCN(C)C + hydrogen atom ([H]),102.5
N-H,CN(C)C[N]C(=O)OCC(C)(C)C + hydrogen atom ([H]),107.1

CN(C)CNC(=O)OCC(F)(F)F:

bond,radicals formed,bond dissociation enthalpy (kcal/mol)
C-N,C[N]C + [CH2]NC(=O)OCC(F)(F)F,77.2
C-N,methyl radical ([CH3]) + C[N]CNC(=O)OCC(F)(F)F,80.4
C-O,CN(C)CNC([O])=O + [CH2]C(F)(F)F,88.3
C-H,[CH2]N(C)CNC(=O)OCC(F)(F)F + hydrogen atom ([H]),92.6
C-N,[CH2]N(C)C + [NH]C(=O)OCC(F)(F)F,92.8
C-H,CN(C)[CH]NC(=O)OCC(F)(F)F + hydrogen atom ([H]),94.1
C-C,[CH2]OC(=O)NCN(C)C + F[C](F)F,96.8
C-H,CN(C)CNC(=O)O[CH]C(F)(F)F + hydrogen atom ([H]),99.4
C-O,CN(C)CN[C]=O + [O]CC(F)(F)F,99.6
C-N,CN(C)C[NH] + O=[C]OCC(F)(F)F,104.9
N-H,CN(C)C[N]C(=O)OCC(F)(F)F + hydrogen atom ([H]),109.3
C-F,CN(C)CNC(=O)OC[C](F)F + fluorine atom ([F]),127.1

CN(C)CNC(=O)OCC(N)=O:

bond,radicals formed,bond dissociation enthalpy (kcal/mol)
C-N,C[N]C + [CH2]NC(=O)OCC(N)=O,77.0
C-N,methyl radical ([CH3]) + C[N]CNC(=O)OCC(N)=O,80.3
C-O,CN(C)CNC([O])=O + [CH2]C(N)=O,85.4
C-C,[CH2]OC(=O)NCN(C)C + N[C]=O,86.3
C-N,[CH2]N(C)C + [NH]C(=O)OCC(N)=O,91.9
C-H,[CH2]N(C)CNC(=O)OCC(N)=O + hydrogen atom ([H]),92.8
C-H,CN(C)CNC(=O)O[CH]C(N)=O + hydrogen atom ([H]),93.5
C-H,CN(C)[CH]NC(=O)OCC(N)=O + hydrogen atom ([H]),94.5
C-O,CN(C)CN[C]=O + NC(=O)C[O],97.8
C-N,CN(C)CNC(=O)OC[C]=O + amino radical ([NH2]),100.4
C-N,CN(C)C[NH] + NC(=O)CO[C]=O,103.8
N-H,CN(C)C[N]C(=O)OCC(N)=O + hydrogen atom ([H]),108.6
N-H,CN(C)CNC(=O)OCC([NH])=O + hydrogen atom ([H]),113.2

CN(C)CNC(=O)OCC1CC1:

bond,radicals formed,bond dissociation enthalpy (kcal/mol)
C-N,C[N]C + [CH2]NC(=O)OCC1CC1,75.9
C-N,methyl radical ([CH3]) + C[N]CNC(=O)OCC1CC1,79.6
C-O,CN(C)CNC([O])=O + [CH2]C1CC1,86.5
C-N,[CH2]N(C)C + [NH]C(=O)OCC1CC1,90.6
C-H,[CH2]N(C)CNC(=O)OCC1CC1 + hydrogen atom ([H]),92.8
C-H,CN(C)[CH]NC(=O)OCC1CC1 + hydrogen atom ([H]),93.6
C-H,CN(C)CNC(=O)O[CH]C1CC1 + hydrogen atom ([H]),96.6
C-C,[CH2]OC(=O)NCN(C)C + [CH]1CC1,98.3
C-O,CN(C)CN[C]=O + [O]CC1CC1,98.5
C-N,CN(C)C[NH] + O=[C]OCC1CC1,101.7
C-H,CN(C)CNC(=O)OC[C]1CC1 + hydrogen atom ([H]),106.8
N-H,CN(C)C[N]C(=O)OCC1CC1 + hydrogen atom ([H]),108.9
C-H,CN(C)CNC(=O)OCC1[CH]C1 + hydrogen atom ([H]),109.0

CN(C)CNC(=O)OCF:

bond,radicals formed,bond dissociation enthalpy (kcal/mol)
C-N,C[N]C + [CH2]NC(=O)OCF,76.9
C-N,methyl radical ([CH3]) + C[N]CNC(=O)OCF,80.1
C-H,[CH2]N(C)CNC(=O)OCF + hydrogen atom ([H]),92.3
C-N,[CH2]N(C)C + [NH]C(=O)OCF,92.5
C-H,CN(C)[CH]NC(=O)OCF + hydrogen atom ([H]),94.1
C-O,CN(C)CN[C]=O + [O]CF,94.6
C-O,CN(C)CNC([O])=O + [CH2]F,94.7
C-H,CN(C)CNC(=O)O[CH]F + hydrogen atom ([H]),101.8
C-N,CN(C)C[NH] + O=[C]OCF,103.7
N-H,CN(C)C[N]C(=O)OCF + hydrogen atom ([H]),108.9
C-F,[CH2]OC(=O)NCN(C)C + fluorine atom ([F]),115.7

CN(C)CNC(=O)OCN(C)C:

bond,radicals formed,bond dissociation enthalpy (kcal/mol)
C-N,C[N]C + [CH2]NC(=O)OCN(C)C,76.7
C-N,methyl radical ([CH3]) + C[N]CNC(=O)OCN(C)C,79.5
C-N,C[N]COC(=O)NCN(C)C + methyl radical ([CH3]),82.0
C-N,[CH2]OC(=O)NCN(C)C + C[N]C,83.4
C-O,CN(C)CNC([O])=O + [CH2]N(C)C,85.3
C-N,[CH2]N(C)C + CN(C)COC([NH])=O,90.3
C-H,[CH2]N(C)CNC(=O)OCN(C)C + hydrogen atom ([H]),92.3
C-H,CN(C)[CH]NC(=O)OCN(C)C + hydrogen atom ([H]),94.0
C-H,[CH2]N(C)COC(=O)NCN(C)C + hydrogen atom ([H]),94.6
C-H,CN(C)[CH]OC(=O)NCN(C)C + hydrogen atom ([H]),96.4
C-O,CN(C)CN[C]=O + CN(C)C[O],98.8
C-N,CN(C)C[NH] + CN(C)CO[C]=O,100.4
N-H,CN(C)C[N]C(=O)OCN(C)C + hydrogen atom ([H]),107.2

CN(C)CNC(=O)OCS(C)(=O)=O:

bond,radicals formed,bond dissociation enthalpy (kcal/mol)
C-S,[CH2]OC(=O)NCN(C)C + C[S](=O)=O,68.1
C-S,CN(C)CNC(=O)OC[S](=O)=O + methyl radical ([CH3]),71.4
C-N,C[N]C + [CH2]NC(=O)OCS(C)(=O)=O,77.2
C-N,methyl radical ([CH3]) + C[N]CNC(=O)OCS(C)(=O)=O,80.0
C-O,CN(C)CNC([O])=O + [CH2]S(C)(=O)=O,88.7
C-H,[CH2]N(C)CNC(=O)OCS(C)(=O)=O + hydrogen atom ([H]),92.7
C-N,[CH2]N(C)C + CS(=O)(=O)COC([NH])=O,93.3
C-H,CN(C)[CH]NC(=O)OCS(C)(=O)=O + hydrogen atom ([H]),94.9
C-H,CN(C)CNC(=O)O[CH]S(C)(=O)=O + hydrogen atom ([H]),99.0
C-O,CN(C)CN[C]=O + CS(=O)(=O)C[O],100.1
C-H,[CH2]S(=O)(=O)COC(=O)NCN(C)C + hydrogen atom ([H]),104.2
C-N,CN(C)C[NH] + CS(=O)(=O)CO[C]=O,105.4
N-H,CN(C)C[N]C(=O)OCS(C)(=O)=O + hydrogen atom ([H]),109.0

CN(C)COC(=O)NCBr:

bond,radicals formed,bond dissociation enthalpy (kcal/mol)
C-Br,[CH2]NC(=O)OCN(C)C + bromine atom ([Br]),65.5
C-N,methyl radical ([CH3]) + C[N]COC(=O)NCBr,83.1
C-N,C[N]C + [CH2]OC(=O)NCBr,84.1
C-O,[CH2]N(C)C + [O]C(=O)NCBr,87.3
C-H,[CH2]N(C)COC(=O)NCBr + hydrogen atom ([H]),94.0
C-N,CN(C)COC([NH])=O + [CH2]Br,95.9
C-H,CN(C)[CH]OC(=O)NCBr + hydrogen atom ([H]),96.5
C-H,CN(C)COC(=O)N[CH]Br + hydrogen atom ([H]),96.6
C-N,CN(C)CO[C]=O + [NH]CBr,99.8
C-O,CN(C)C[O] + O=[C]NCBr,101.1
N-H,CN(C)COC(=O)[N]CBr + hydrogen atom ([H]),108.8